A molecule relaxed and distorted: computed positions (Å); atoms in the order of the SMILES, hydrogens last

**N#CC[C@H](Cc1ccc(N)cc1)C(=O)O**

0.768 eV higher:
27
positions
N -4.069 0.030 -0.635
C -3.001 0.514 -1.005
C -1.749 1.031 -1.434
C -0.873 -0.064 -2.067
C -0.622 -1.236 -1.127
C 0.040 -0.839 0.142
C -0.665 -0.588 1.285
C -0.106 -0.164 2.526
C 1.313 -0.050 2.563
N 1.885 0.432 3.704
C 2.092 -0.269 1.418
C 1.449 -0.704 0.249
C 0.462 0.495 -2.626
O 1.319 -0.193 -3.083
O 0.488 1.861 -2.558
H -1.275 1.450 -0.575
H -1.925 1.802 -2.120
H -1.419 -0.453 -2.935
H 0.030 -1.953 -1.684
H -1.553 -1.786 -0.912
H -1.736 -0.742 1.241
H -0.682 0.000 3.351
H 1.372 0.267 4.578
H 2.845 0.174 3.801
H 3.120 -0.164 1.467
H 2.066 -0.916 -0.656
H 1.359 2.071 -2.944

Relaxed:
27
positions
N -4.043 0.010 -0.650
C -3.038 0.471 -0.992
C -1.754 1.019 -1.424
C -0.887 -0.067 -2.074
C -0.604 -1.255 -1.136
C 0.061 -0.851 0.152
C -0.694 -0.593 1.298
C -0.094 -0.178 2.479
C 1.290 -0.013 2.551
N 1.892 0.460 3.719
C 2.053 -0.277 1.412
C 1.445 -0.691 0.235
C 0.418 0.483 -2.611
O 1.300 -0.199 -3.060
O 0.496 1.828 -2.563
H -1.247 1.434 -0.553
H -1.938 1.834 -2.119
H -1.414 -0.457 -2.950
H 0.021 -1.962 -1.682
H -1.553 -1.748 -0.924
H -1.769 -0.725 1.271
H -0.703 0.016 3.354
H 1.370 0.270 4.559
H 2.857 0.196 3.822
H 3.128 -0.162 1.453
H 2.057 -0.900 -0.633
H 1.355 2.060 -2.937